**Isomers (computed, isolated molecules, 298.15 K, machine-learned potential, ±0.3 kcal/mol)**

**C14H21ClN6O2S**

isomer: enthalpy above the lowest of these (kcal/mol)
- NN(C(=O)NCCC(=O)[C@@H]1CCC[C@H]2CNC[C@H]21)c1nc(Cl)ns1: 0.0
- NN(C(=O)NCCC(=O)[C@@H]1CCC[C@@H]2CNC[C@H]21)c1nc(Cl)ns1: 0.9
- NN(C(=O)NCCC(=O)[C@@H]1CCC[C@@H]2CNC[C@@H]21)c1nc(Cl)ns1: 1.4
- NN(C(=O)NCCC(=O)[C@@H]1CCC[C@H]2CNC[C@@H]21)c1nc(Cl)ns1: 4.8

**C13H28ClNOSSi**

- CC[C@@](C)(S)[C@@H]1C[C@@H](Cl)N[C@H]([Si](C)(C)COC)C1: 0.0
- CC[C@@](C)(S)[C@@H]1C[C@H](Cl)N[C@@H]([Si](C)(C)COC)C1: 7.5
- CC[C@@](C)(S)[C@@H]1C[C@@H](Cl)N[C@@H]([Si](C)(C)COC)C1: 7.5

**C6H10O4S**

- C[S@@](=O)[C@H]1COC(=O)[C@@H]1CO: 0.0
- C[S@@](=O)[C@@H]1COC(=O)[C@H]1CO: 0.4
- C[S@@](=O)[C@@H]1COC(=O)[C@@H]1CO: 0.4
- C[S@@](=O)[C@H]1COC(=O)[C@H]1CO: 1.2